Distorted molecules, calculated positions (nm), relaxed positions (nm), forces (kJ/mol/nm, ±9) and work on the way back, half of force times distance (kJ/mol). Atoms in the order of the SMILES, hydrogens last

C=C[C@@H](CCO)S/C=C\Oc1ccccc1

atom x y z x0 y0 z0 Fx Fy Fz work
C1 0.0711 -0.3004 0.2506 0.0613 -0.3080 0.2422 1814 -569 -3246 6.9
C2 -0.0482 -0.2485 0.2454 -0.0571 -0.2481 0.2542 -2208 -1814 5322 32.9
C3 -0.1004 -0.1534 0.1629 -0.1102 -0.1500 0.1554 -1567 2608 -7334 39.6
C4 -0.2480 -0.1930 0.0934 -0.2464 -0.1900 0.0995 477 -90 4681 14.5
C5 -0.3041 -0.0866 0.0051 -0.3026 -0.0895 -0.0005 831 -1529 -3410 12.4
O6 -0.2091 -0.0506 -0.1083 -0.2075 -0.0520 -0.0988 732 2173 3947 17.8
S7 -0.1183 0.0169 0.2298 -0.1235 0.0162 0.2334 -1333 -584 131 3.9
C8 0.0435 0.0744 0.2261 0.0452 0.0648 0.2293 -3219 -379 -7319 -12.6
C9 0.1048 0.0974 0.1087 0.1102 0.0922 0.1159 1612 678 814 5.5
O10 0.0489 0.0878 -0.0176 0.0503 0.0783 -0.0056 -5774 -6194 11397 93.8
C11 0.1043 0.1354 -0.1085 0.1079 0.1403 -0.1147 6436 9227 -11067 68.5
C12 0.1737 0.2641 -0.1009 0.1828 0.2567 -0.1043 -1165 -6093 -8221 31.2
C13 0.2375 0.3040 -0.2262 0.2345 0.3137 -0.2205 1465 6273 6209 45.9
C14 0.2166 0.2641 -0.3454 0.2102 0.2562 -0.3445 -2167 -5856 -3728 28.4
C15 0.1388 0.1311 -0.3515 0.1329 0.1407 -0.3528 1864 5041 932 18.1
C16 0.0774 0.0865 -0.2425 0.0813 0.0820 -0.2381 1217 310 2804 7.8
H17 0.1037 -0.3798 0.3104 0.0967 -0.3784 0.3162 133 -666 1238 2.7
H18 0.1313 -0.2917 0.1555 0.1256 -0.2877 0.1575 -255 384 1180 2.7
H19 -0.1256 -0.2671 0.3283 -0.1204 -0.2686 0.3400 1365 -228 -652 -0.1
H20 -0.0342 -0.1474 0.0643 -0.0400 -0.1396 0.0728 -987 297 1829 11.8
H21 -0.2358 -0.2967 0.0499 -0.2335 -0.2869 0.0510 -320 1316 377 6.3
H22 -0.3235 -0.1949 0.1953 -0.3181 -0.2035 0.1810 1691 -404 -2694 25.6
H23 -0.3484 -0.0024 0.0532 -0.3396 -0.0011 0.0517 150 646 345 0.8
H24 -0.3766 -0.1353 -0.0583 -0.3862 -0.1344 -0.0540 -875 -54 321 4.9
H25 -0.1515 0.0166 -0.0535 -0.1439 0.0064 -0.0562 -1045 -1683 -1991 7.3
H26 0.0902 0.0723 0.3076 0.0996 0.0717 0.3223 3960 243 6082 63.2
H27 0.2137 0.1278 0.1108 0.2148 0.1200 0.1143 -1304 -404 -416 0.1
H28 0.1968 0.3039 -0.0187 0.1988 0.3039 -0.0086 1583 3217 6070 32.2
H29 0.2951 0.4114 -0.2189 0.2930 0.4043 -0.2132 -1120 -2579 77 10.6
H30 0.2602 0.3069 -0.4331 0.2502 0.3013 -0.4340 68 75 -259 -0.4
H31 0.1141 0.0976 -0.4428 0.1125 0.0959 -0.4490 -631 -1442 -2923 10.8
H32 0.0193 0.0021 -0.2388 0.0204 -0.0071 -0.2423 -1427 -1921 -498 8.9

Sum of the work: 602.0 kJ/mol. Energy above the relaxed shape: 580.2 kJ/mol

C#Cc1cccc(CC(F)F)c1

atom x y z x0 y0 z0 Fx Fy Fz work
C1 0.0048 -0.3956 0.1438 0.0034 -0.3997 0.1416 -256 910 -294 -1.4
C2 -0.0109 -0.2743 0.1250 -0.0074 -0.2804 0.1269 910 -8298 1196 28.0
C3 -0.0206 -0.1442 0.1163 -0.0196 -0.1390 0.1093 643 5411 -3190 25.6
C4 -0.1042 -0.0677 0.1914 -0.0978 -0.0630 0.1967 -842 710 2627 5.9
C5 -0.1054 0.0723 0.1709 -0.1080 0.0743 0.1786 -2389 -998 3041 13.8
C6 -0.0460 0.1315 0.0647 -0.0411 0.1367 0.0740 -419 6275 1518 22.3
C7 0.0440 0.0686 -0.0072 0.0372 0.0621 -0.0140 1474 -4609 -3077 20.4
C8 0.1146 0.1245 -0.1304 0.1073 0.1283 -0.1296 -2718 4784 896 19.4
C9 0.0174 0.1479 -0.2493 0.0160 0.1468 -0.2482 -853 1660 -1134 -0.9
F10 -0.0830 0.2449 -0.2170 -0.0830 0.2350 -0.2182 1650 -1635 -52 8.1
F11 0.0740 0.2013 -0.3689 0.0860 0.1997 -0.3520 89 -614 2070 18.5
C12 0.0479 -0.0755 0.0123 0.0474 -0.0754 0.0044 1216 922 -1440 5.4
H13 0.0153 -0.5050 0.1566 0.0128 -0.5046 0.1547 -139 1476 -188 0.6
H14 -0.1533 -0.1246 0.2785 -0.1494 -0.1119 0.2780 454 1478 -1282 10.6
H15 -0.1567 0.1339 0.2500 -0.1683 0.1329 0.2464 319 -633 -1211 0.6
H16 -0.0476 0.2518 0.0566 -0.0500 0.2435 0.0602 -324 -2805 148 12.3
H17 0.1576 0.2312 -0.1099 0.1447 0.2269 -0.1019 -720 -1726 -116 7.9
H18 0.1927 0.0687 -0.1580 0.1919 0.0681 -0.1625 2667 -2250 -1169 2.2
H19 -0.0329 0.0604 -0.2876 -0.0307 0.0545 -0.2823 -275 -301 438 1.7
H20 0.1062 -0.1306 -0.0667 0.1085 -0.1347 -0.0625 -487 241 1222 1.5

Sum of the work: 202.8 kJ/mol. Energy above the relaxed shape: 204.7 kJ/mol

C=CC[C@@H]1COOO1

atom x y z x0 y0 z0 Fx Fy Fz work
C1 0.1524 -0.1805 0.1201 0.1461 -0.1690 0.1103 -1196 7447 -798 50.5
C2 0.1282 -0.0331 0.0832 0.1378 -0.0388 0.0833 1626 -6548 2884 26.6
C3 0.0790 0.0131 -0.0511 0.0929 0.0172 -0.0481 4351 2976 3801 42.0
C4 -0.0427 0.0934 -0.0261 -0.0353 0.0970 -0.0324 -512 -553 -2488 4.9
C5 -0.1723 0.0037 0.0037 -0.1610 0.0124 -0.0035 3943 1426 -4872 46.0
O6 -0.2296 0.0249 -0.1311 -0.2394 0.0261 -0.1209 -4707 -1985 1754 30.8
O7 -0.2010 0.1676 -0.1703 -0.2081 0.1612 -0.1586 389 -2953 1257 15.4
O8 -0.0691 0.1255 -0.1657 -0.0644 0.1572 -0.1585 3514 4105 177 74.0
H9 0.1256 -0.2310 0.0358 0.1214 -0.2433 0.0356 -386 -2466 -1520 16.1
H10 0.1752 -0.2170 0.2194 0.1788 -0.2045 0.2069 141 101 -332 3.0
H11 0.1572 0.0279 0.1681 0.1639 0.0330 0.1604 -362 814 -492 2.8
H12 0.1714 0.0764 -0.0849 0.1697 0.0833 -0.0888 -1842 -413 180 -0.2
H13 0.0783 -0.0620 -0.1182 0.0759 -0.0628 -0.1202 -919 -2480 -2045 4.1
H14 -0.0281 0.1783 0.0416 -0.0243 0.1747 0.0435 -133 -51 -389 -0.5
H15 -0.1230 -0.0935 0.0143 -0.1390 -0.0936 0.0076 -1409 -174 112 10.9
H16 -0.2155 0.0570 0.0764 -0.2149 0.0498 0.0834 -2499 754 2771 6.2

Sum of the work: 332.7 kJ/mol. Energy above the relaxed shape: 348.3 kJ/mol